# Reaction energies (calculated, isolated molecules, 298.15 K, machine-learned potential, ±0.03 eV)

reaction	type	heat of reaction (eV)	Gibbs energy of reaction (eV)
FC(F)CC#COc1ccccc1 + ClCl → FC(F)C(Cl)C#COc1ccccc1 + Cl	chlorination of a saturated carbon	-1.034	-1.001
FC(F)CC#COc1ccccc1 + C → CCC#COc1ccccc1 + FCF	exchange of groups with methane	0.376	0.279
FC(F)CC#COc1ccccc1 + O[N+](=O)[O-] → O=[N+]([O-])c1ccc(OC#CCC(F)F)cc1 + O	nitration of the aromatic ring with nitric acid	-1.296	-1.229
FC(F)CC#COc1ccccc1 + [H][H] → FC(F)CC=COc1ccccc1	hydrogenation of the C#C bond to C=C	-2.222	-1.822
CC(C)COC(=O)CCO + O → CC(C)CO + O=C(O)CCO	hydrolysis of the C(=O)-O bond	0.218	0.146
CC(C)COC(=O)CCO + C → CCC(=O)OCC(C)C + CO	exchange of groups with methane	0.332	0.216
CC(C)COC(=O)CCO → CC(C)COC(=O)CC=O + [H][H]	loss of hydrogen from the alcohol	0.917	0.528
CC(C)COC(=O)CCO + ClCl → CC(C)COC(=O)C(Cl)CO + Cl	chlorination of a saturated carbon	-1.134	-1.103
NNc1nc(CO)ns1 + ClCl → NNc1nc(C(O)Cl)ns1 + Cl	chlorination of a saturated carbon	-1.341	-1.311
NNc1nc(CO)ns1 → NNc1nc(C=O)ns1 + [H][H]	loss of hydrogen from the alcohol	0.898	0.531
NCc1cc(Cc2ccccc2)[nH]n1 + C → Cc1cc(CN)n[nH]1 + Cc1ccccc1	exchange of groups with methane	0.118	-0.040
NCc1cc(Cc2ccccc2)[nH]n1 + ClCl → NCc1cc(Cc2ccc(Cl)cc2)[nH]n1 + Cl	chlorination of the aromatic ring	-1.262	-1.229
NCc1cc(Cc2ccccc2)[nH]n1 + O[N+](=O)[O-] → NCc1cc(Cc2cccc([N+](=O)[O-])c2)[nH]n1 + O	nitration of the aromatic ring with nitric acid	-1.308	-1.227
NCc1cc(Cc2ccccc2)[nH]n1 + C → CN + Cc1cc(Cc2ccccc2)[nH]n1	exchange of groups with methane	0.162	0.069
N#CC(N)C(=O)OCF + C → CC(N)C#N + O=COCF	exchange of groups with methane	0.127	0.046
N#CC(N)C(=O)OCF + ClCl → N#CC(N)C(=O)OC(F)Cl + Cl	chlorination of a saturated carbon	-1.201	-1.166
N#CC(N)C(=O)OCF + ClCl → N#CC(N)(Cl)C(=O)OCF + Cl	chlorination of a saturated carbon	-1.163	-1.122
N#CC(N)C(=O)OCF + O → N#CC(N)C(=O)O + OCF	hydrolysis of the C(=O)-O bond	-0.032	-0.086
COCOc1cccc(SC)c1 + O[N+](=O)[O-] → COCOc1cc(SC)cc([N+](=O)[O-])c1 + O	nitration of the aromatic ring with nitric acid	-1.323	-1.258
COCOc1cccc(SC)c1 + OO → COCOc1cccc(S(C)=O)c1 + O	oxidation of the sulfur atom with hydrogen peroxide	-2.202	-2.138
COCOc1cccc(SC)c1 + ClCl → COCOc1cccc(SCCl)c1 + Cl	chlorination of a saturated carbon	-1.150	-1.119
COCOc1cccc(SC)c1 + ClCl → CSc1cccc(OCOCCl)c1 + Cl	chlorination of a saturated carbon	-1.366	-1.319
COC(=O)COC(=O)C(O)Br + C → CCOC(=O)C(O)Br + COC=O	exchange of groups with methane	0.216	0.111
COC(=O)COC(=O)C(O)Br + C → COC(=O)C(O)Br + COC(C)=O	exchange of groups with methane	0.052	-0.097
COC(=O)COC(=O)C(O)Br + O → COC(=O)CO + O=C(O)C(O)Br	hydrolysis of the C(=O)-O bond	0.079	-0.007
COC(=O)COC(=O)C(O)Br + O → CO + O=C(O)COC(=O)C(O)Br	hydrolysis of the C(=O)-O bond	0.236	0.176
CC=CC(=O)CC#N + ClCl → N#CCC(=O)C=CCCl + Cl	chlorination of a saturated carbon	-1.105	-1.086
CC=CC(=O)CC#N + Cl → CC(Cl)CC(=O)CC#N	addition of hydrogen chloride to the C=C bond	-0.583	-0.104
CC=CC(=O)CC#N + [H][H] → CC=CC(O)CC#N	hydrogenation of the C=O bond	-0.652	-0.279
CC=CC(=O)CC#N + ClCl → CC=CC(=O)C(Cl)C#N + Cl	chlorination of a saturated carbon	-0.934	-0.920
COC(=O)c1ccccc1NC(C)=O + O → CC(=O)O + COC(=O)c1ccccc1N	hydrolysis of the C(=O)-N bond	0.053	-0.018
COC(=O)c1ccccc1NC(C)=O + ClCl → COC(=O)c1ccccc1NC(=O)CCl + Cl	chlorination of a saturated carbon	-1.108	-1.056
COC(=O)c1ccccc1NC(C)=O + O[N+](=O)[O-] → COC(=O)c1ccc([N+](=O)[O-])cc1NC(C)=O + O	nitration of the aromatic ring with nitric acid	-1.245	-1.188
COC(=O)c1ccccc1NC(C)=O + C → CC(=O)Nc1ccccc1C + COC=O	exchange of groups with methane	0.571	0.450
C=CC(C#CC)OCC=CC(=C)C + C=CC=C → C=CC(C#CC)OCC1CC=CCC1C(=C)C	Diels-Alder reaction with 1,3-butadiene	-1.568	-0.925
C=CC(C#CC)OCC=CC(=C)C + C → C=CC(=C)C + C=CC(C#CC)OCC	exchange of groups with methane	0.174	0.048
C=CC(C#CC)OCC=CC(=C)C + O → C=CC(C#CC)OCC=CC(C)(C)O	addition of water to the C=C bond	-0.344	0.142
C=CC(C#CC)OCC=CC(=C)C + BrBr → C=C(C)C=CCOC(C#CC)C(Br)CBr	addition of bromine to the C=C bond	-1.257	-0.746
CP(C)CCC(F)Cl → CP(C)CC=CF + Cl	loss of hydrogen chloride	0.656	0.193
CP(C)CCC(F)Cl + C → CCC(F)Cl + CP(C)C	exchange of groups with methane	0.060	0.001
CP(C)CCC(F)Cl + ClCl → CP(C)CCC(F)(Cl)Cl + Cl	chlorination of a saturated carbon	-1.206	-1.156
CP(C)CCC(F)Cl + C → CC(F)Cl + CCP(C)C	exchange of groups with methane	0.117	0.027
C=CC1CCN(SC)CC1 + ClCl → C=CC1CCN(SC)CC1Cl + Cl	chlorination of a saturated carbon	-1.292	-1.282
C=CC1CCN(SC)CC1 + ClCl → C=CC1CCN(SCCl)CC1 + Cl	chlorination of a saturated carbon	-1.194	-1.162
C=CC1CCN(SC)CC1 + C=CC=C → CSN1CCC(C2CC=CCC2)CC1	Diels-Alder reaction with 1,3-butadiene	-1.666	-1.010
C=CC1CCN(SC)CC1 + O → CSN1CCC(CCO)CC1	addition of water to the C=C bond	-0.333	0.155